Computed positions (Å), displacements from the relaxed shape (Å), forces (eV/Å, ±0.009) and work on the way back, half of force times distance (eV), distorted molecules. Atoms in the order of the SMILES, hydrogens last

# C(/C=C/c1ccco1)=N/[C@H]1CO1

{"atoms": ["C", "C", "C", "C", "C", "C", "C", "O", "N", "C", "C", "O", "H", "H", "H", "H", "H", "H", "H", "H", "H"],
 "positions": [[-0.231, -1.877, 0.934], [0.032, -0.674, 0.236], [1.295, -0.32, -0.089], [1.661, 0.876, -0.843], [2.883, 1.318, -1.227], [2.653, 2.518, -1.899], [1.312, 2.737, -1.878], [0.716, 1.74, -1.23], [-1.32, -2.465, 1.272], [-2.57, -1.876, 0.967], [-3.297, -1.11, 2.02], [-2.77, -0.43, 0.906], [0.703, -2.449, 1.19], [-0.803, -0.008, -0.062], [2.076, -0.943, 0.18], [3.828, 0.765, -1.057], [3.406, 3.196, -2.389], [0.687, 3.496, -2.274], [-3.129, -2.405, 0.296], [-2.803, -0.911, 2.918], [-4.408, -1.169, 2.071]],
 "displacements": [[-0.015, 0.008, -0.013], [0.006, -0.029, 0.018], [0.003, -0.007, 0.008], [-0.02, 0.014, -0.015], [-0.02, 0.008, 0.015], [-0.017, -0.017, 0.035], [-0.018, -0.003, 0.009], [0.006, 0.006, -0.01], [-0.004, -0.024, -0.014], [0.005, -0.01, -0.027], [0.02, 0.023, 0.008], [-0.011, 0.02, 0.029], [0.019, -0.016, -0.031], [-0.001, 0.009, 0.006], [-0.033, 0.016, -0.025], [-0.015, -0.053, 0.015], [0.01, 0.02, 0.012], [-0.002, -0.02, -0.013], [0.002, 0.042, 0.029], [0.016, 0.012, -0.032], [-0.011, 0.009, 0.036]],
 "forces": [[1.111, -1.968, 0.878], [-0.681, 2.073, -1.05], [-1.625, 1.459, -0.844], [-0.088, -1.554, 1.111], [1.419, -1.276, 0.375], [1.355, 2.274, -1.529], [0.878, 0.169, -0.2], [-1.463, -0.414, 0.356], [0.032, 0.487, -0.411], [0.666, 2.14, 2.842], [-1.439, -1.058, -1.389], [0.39, -0.216, -0.702], [-0.864, 0.466, -0.101], [0.646, -0.599, 0.272], [1.557, -1.061, 0.49], [-0.834, 0.679, -0.162], [-1.003, -0.967, 0.704], [-0.293, 0.389, -0.154], [-1.359, -1.265, -1.761], [0.696, 0.171, 1.324], [0.901, 0.07, -0.051]],
 "work": [[0.022], [0.042], [0.011], [0.018], [0.016], [0.058], [0.009], [0.007], [0.003], [0.047], [0.032], [0.014], [0.01], [0.002], [0.04], [0.013], [0.01], [0.003], [0.053], [0.015], [0.006]]}

Sum of the work: 0.433 eV. Energy above the relaxed shape: 0.426 eV

# CO[C@](C)(O)CC#N

{"atoms": ["C", "O", "C", "C", "O", "C", "C", "N", "H", "H", "H", "H", "H", "H", "H", "H", "H"],
 "positions": [[-1.105, -1.307, 1.299], [-0.082, -0.295, 1.059], [0.076, 0.121, -0.284], [-1.196, 0.715, -0.85], [0.393, -0.999, -1.109], [1.188, 1.143, -0.224], [2.443, 0.55, 0.148], [3.424, 0.005, 0.421], [-0.905, -1.636, 2.31], [-2.064, -0.845, 1.221], [-1.016, -2.067, 0.563], [-1.971, -0.029, -1.01], [-0.996, 1.105, -1.825], [-1.537, 1.478, -0.225], [1.242, -1.351, -0.774], [0.882, 1.969, 0.479], [1.287, 1.579, -1.211]],
 "displacements": [[-0.019, -0.019, 0.01], [0.0, 0.016, 0.003], [0.017, 0.021, -0.004], [0.015, 0.028, 0.012], [-0.028, -0.03, 0.003], [0.019, -0.016, 0.006], [0.003, 0.0, -0.009], [-0.004, -0.004, 0.005], [0.012, 0.023, 0.015], [0.019, 0.007, -0.012], [-0.01, 0.043, -0.017], [-0.003, 0.059, -0.049], [0.014, 0.016, 0.027], [0.05, -0.001, -0.008], [-0.007, -0.015, 0.008], [-0.02, 0.036, -0.006], [0.003, -0.028, 0.004]],
 "forces": [[1.279, 1.482, -0.008], [-0.27, -0.372, 0.087], [-0.927, -1.416, 0.306], [0.532, -1.15, -0.826], [0.755, 0.486, 0.542], [-0.724, 1.358, 0.184], [0.391, -0.198, 0.346], [0.157, -0.056, -0.006], [-0.123, -0.255, -0.019], [-0.777, 0.214, 0.124], [0.093, -0.862, -0.363], [0.054, -0.176, 0.324], [0.204, 0.403, -0.58], [-0.621, 1.176, 0.968], [-0.588, 0.143, -0.29], [0.454, -0.913, -0.591], [0.112, 0.138, -0.197]],
 "work": [[0.026], [0.003], [0.023], [0.017], [0.017], [0.017], [0.001], [0.0], [0.004], [0.007], [0.016], [0.013], [0.003], [0.02], [0.0], [0.019], [0.002]]}

Sum of the work: 0.190 eV. Energy above the relaxed shape: 0.189 eV

# O=CC[C@H](O)OC(F)(F)F

{"atoms": ["O", "C", "C", "C", "O", "O", "C", "F", "F", "F", "H", "H", "H", "H", "H"],
 "positions": [[-1.898, 1.645, 0.189], [-1.182, 1.726, -0.792], [-0.23, 0.522, -1.215], [-0.18, -0.671, -0.485], [-1.264, -1.188, 0.135], [0.547, 0.107, 0.75], [1.378, -1.01, 1.407], [2.035, -0.361, 2.408], [0.735, -1.945, 2.039], [2.404, -1.43, 0.736], [-1.144, 2.627, -1.27], [-0.724, 0.174, -2.23], [0.678, 1.019, -1.452], [0.568, -1.341, -0.777], [-1.761, -0.28, 0.426]],
 "displacements": [[0.054, 0.089, 0.003], [-0.027, 0.009, -0.083], [0.042, -0.106, 0.046], [-0.081, -0.117, -0.159], [0.02, -0.064, 0.06], [-0.103, 0.131, -0.043], [-0.044, -0.113, -0.05], [0.005, -0.114, -0.027], [-0.007, -0.034, 0.057], [0.039, 0.005, 0.068], [-0.081, -0.075, -0.074], [0.01, -0.109, -0.04], [-0.02, -0.031, 0.069], [0.075, -0.005, 0.019], [0.08, 0.125, 0.021]],
 "forces": [[-0.154, -0.285, -0.408], [0.538, -4.297, 2.914], [-4.367, 3.24, -5.887], [1.041, 1.3, 6.082], [-2.084, 2.681, -0.561], [2.846, -5.688, 1.081], [0.078, 5.944, 2.577], [-0.699, 0.798, 0.38], [-0.911, -0.915, -1.242], [-0.355, -1.496, -2.411], [0.454, 2.307, -1.976], [0.92, 1.039, 1.088], [1.079, -0.26, -0.189], [0.43, -1.436, -0.821], [1.186, -2.933, -0.627]],
 "work": [[0.017], [0.148], [0.399], [0.602], [0.123], [0.542], [0.402], [0.052], [0.017], [0.093], [0.032], [0.074], [0.013], [-0.012], [0.142]]}

Sum of the work: 2.644 eV. Energy above the relaxed shape: 2.859 eV

# COC(CF)(OC)P(C)C

{"atoms": ["C", "O", "C", "C", "F", "O", "C", "P", "C", "C", "H", "H", "H", "H", "H", "H", "H", "H", "H", "H", "H", "H", "H", "H"],
 "positions": [[2.037, 1.4, -0.811], [1.303, 0.21, -1.07], [0.326, -0.138, -0.109], [-0.111, -1.5, -0.629], [-1.056, -2.072, 0.204], [0.849, -0.19, 1.192], [1.88, -1.144, 1.406], [-0.997, 1.204, 0.008], [-2.061, 0.738, -1.415], [-2.017, 0.596, 1.404], [1.416, 2.285, -0.936], [2.396, 1.397, 0.078], [2.847, 1.411, -1.533], [0.748, -2.168, -0.68], [-0.537, -1.397, -1.623], [1.471, -2.152, 1.488], [2.623, -1.111, 0.609], [2.349, -0.874, 2.348], [-2.873, 1.462, -1.481], [-2.49, -0.259, -1.319], [-1.485, 0.802, -2.338], [-2.391, -0.413, 1.249], [-2.857, 1.281, 1.524], [-1.419, 0.625, 2.311]],
 "displacements": [[0.0, 0.0, 0.0], [0.0, 0.0, 0.0], [0.0, 0.0, 0.0], [0.0, 0.0, 0.0], [0.0, 0.0, 0.0], [0.0, 0.0, 0.0], [0.0, 0.0, 0.0], [0.0, 0.0, 0.0], [0.0, 0.0, 0.0], [0.0, 0.0, 0.0], [0.0, 0.0, 0.0], [-0.049, 0.001, -0.122], [0.0, 0.0, 0.0], [0.0, 0.0, 0.0], [0.0, 0.0, 0.0], [0.0, 0.0, 0.0], [0.0, 0.0, 0.0], [0.0, 0.0, 0.0], [0.0, 0.0, 0.0], [0.0, 0.0, 0.0], [0.0, 0.0, 0.0], [0.0, 0.0, 0.0], [0.0, 0.0, 0.0], [0.0, 0.0, 0.0]],
 "forces": [[-2.219, 0.142, -5.618], [-0.121, -0.149, -0.071], [0.04, 0.031, -0.04], [-0.021, -0.022, -0.019], [0.006, 0.006, 0.003], [0.012, 0.037, 0.001], [0.001, -0.002, 0.035], [-0.009, -0.004, 0.018], [-0.01, -0.001, -0.007], [-0.004, 0.003, -0.023], [-0.03, 0.023, -0.111], [2.373, -0.076, 5.922], [-0.048, 0.022, -0.089], [0.004, 0.002, -0.001], [0.006, 0.001, 0.012], [0.009, 0.003, -0.005], [0.005, -0.007, -0.007], [-0.006, -0.008, -0.017], [0.008, -0.006, 0.003], [0.0, 0.003, 0.006], [0.003, 0.001, -0.008], [0.001, -0.003, -0.001], [-0.002, 0.005, -0.002], [0.005, 0.001, 0.019]],
 "work": [[0.0], [0.0], [0.0], [0.0], [0.0], [0.0], [0.0], [0.0], [0.0], [0.0], [0.0], [0.419], [0.0], [0.0], [0.0], [0.0], [0.0], [0.0], [0.0], [0.0], [0.0], [0.0], [0.0], [0.0]]}

Sum of the work: 0.419 eV. Energy above the relaxed shape: 0.366 eV